Computed proton affinities (isolated molecules, 298.15 K, ±0.03 eV)

**C#CC1(CC)CCCN1**

ion formed: atom, proton affinity (eV)
C#CC1(CC)CCC[NH2+]1: N, 9.877

**C#CC1(CCCC2CCC(OCC)C2)CCC1**

C#CC1(CCCC2CCC([OH+]CC)C2)CCC1: O, 8.847

**C#CC1(CCO)c2nsnc2CC(N(N)C(=O)O)C1C(C)C**

C#CC1(CCO)c2[nH+]snc2CC(N(N)C(=O)O)C1C(C)C: N, 9.509
C#CC1(CCO)c2ns[nH+]c2CC(N(N)C(=O)O)C1C(C)C: N, 9.373
C#CC1(CCO)c2nsnc2CC(N([NH3+])C(=O)O)C1C(C)C: N, 9.204
C#CC1(CCO)c2nsnc2CC(N(N)C(O)=[OH+])C1C(C)C: O, 9.169